# Tautomeric equilibria, computed (gas phase, 298.15 K, ±0.3 kcal/mol)

tautomer A,tautomer B,ΔH (A to B) (kcal/mol),ΔG (A to B) (kcal/mol)
O=C(CS)OCCl,OC(=CS)OCCl,19.3,19.9
O=C(CS)OCCl,OC(C=S)OCCl,23.9,24.4